## Conformers, calculated (isolated molecules, atoms numbered as in the SMILES, hydrogens last, machine-learned potential, ±0.4 kJ/mol)

### Cc1cnc(Oc2ncon2)nn1

conformer: shape | relative energy (kJ/mol)
- 1: N4-C5-O6-C7 -166°; C5-O6-C7-N8 67° | 0.00
- 2: N4-C5-O6-C7 -168°; C5-O6-C7-N8 69° | 0.13
- 3: N4-C5-O6-C7 21°; C5-O6-C7-N8 61° | 2.42
- 4: N4-C5-O6-C7 47°; C5-O6-C7-N8 -153° | 6.67

### Cc1cnc(P(C)C)cc1NO

- 1: N4-C5-P6-C7 51°; C9-C10-N11-O12 23°; C10-N11-O12-H25 -120° | 0.00
- 2: N4-C5-P6-C7 51°; C9-C10-N11-O12 -126°; C10-N11-O12-H25 -126° | 8.06
- 3: N4-C5-P6-C7 52°; C9-C10-N11-O12 -128°; C10-N11-O12-H25 54° | 18.01

### Cc1cnc(S(N)(=O)=O)nc1CCC[C@@](C)(CBr)[C@@H]1C[C@@H]1F

- 1: N4-C5-S6-N7 13°; C5-S6-N7-H27 -59°; N10-C11-C12-C13 9°; C11-C12-C13-C14 69°; C12-C13-C14-C15 172° | 0.00
- 2: N4-C5-S6-N7 -2°; C5-S6-N7-H27 -64°; N10-C11-C12-C13 -9°; C11-C12-C13-C14 -71°; C12-C13-C14-C15 169° | 1.49
- 3: N4-C5-S6-N7 0°; C5-S6-N7-H27 109°; N10-C11-C12-C13 -4°; C11-C12-C13-C14 -73°; C12-C13-C14-C15 165° | 1.59
- 4: N4-C5-S6-N7 134°; C5-S6-N7-H27 -131°; N10-C11-C12-C13 27°; C11-C12-C13-C14 66°; C12-C13-C14-C15 -180° | 10.10
- 5: N4-C5-S6-N7 -47°; C5-S6-N7-H27 98°; N10-C11-C12-C13 -82°; C11-C12-C13-C14 179°; C12-C13-C14-C15 176° | 14.13

### Cc1cnc(S(N)(=O)=O)nc1CCC[C@@](C)(CBr)[C@@H]1C[C@H]1F

- 1: N4-C5-S6-N7 162°; C5-S6-N7-H27 61°; N10-C11-C12-C13 60°; C11-C12-C13-C14 60°; C12-C13-C14-C15 -177° | 0.00
- 2: N4-C5-S6-N7 -141°; C5-S6-N7-H27 129°; N10-C11-C12-C13 4°; C11-C12-C13-C14 105°; C12-C13-C14-C15 -72° | 11.06
- 3: N4-C5-S6-N7 -131°; C5-S6-N7-H27 131°; N10-C11-C12-C13 -8°; C11-C12-C13-C14 -63°; C12-C13-C14-C15 -79° | 19.72
- 4: N4-C5-S6-N7 -53°; C5-S6-N7-H27 -131°; N10-C11-C12-C13 -85°; C11-C12-C13-C14 180°; C12-C13-C14-C15 177° | 22.69
- 5: N4-C5-S6-N7 43°; C5-S6-N7-H27 133°; N10-C11-C12-C13 86°; C11-C12-C13-C14 -66°; C12-C13-C14-C15 -73° | 23.62

### Cc1cnc(S(N)(=O)=O)nc1CCC[C@@](C)(CBr)[C@H]1C[C@@H]1F

- 1: N4-C5-S6-N7 129°; C5-S6-N7-H27 -128°; N10-C11-C12-C13 -8°; C11-C12-C13-C14 -69°; C12-C13-C14-C15 168° | 0.00
- 2: N4-C5-S6-N7 68°; C5-S6-N7-H27 118°; N10-C11-C12-C13 87°; C11-C12-C13-C14 -65°; C12-C13-C14-C15 126° | 2.93
- 3: N4-C5-S6-N7 20°; C5-S6-N7-H27 -58°; N10-C11-C12-C13 23°; C11-C12-C13-C14 55°; C12-C13-C14-C15 64° | 5.76
- 4: N4-C5-S6-N7 -127°; C5-S6-N7-H27 128°; N10-C11-C12-C13 97°; C11-C12-C13-C14 -61°; C12-C13-C14-C15 174° | 5.89
- 5: N4-C5-S6-N7 -47°; C5-S6-N7-H27 -134°; N10-C11-C12-C13 6°; C11-C12-C13-C14 -179°; C12-C13-C14-C15 -179° | 11.67

### Cc1cnc(S(N)(=O)=O)nc1CCC[C@@](C)(CBr)[C@H]1C[C@H]1F

- 1: N4-C5-S6-N7 -8°; C5-S6-N7-H27 -67°; N10-C11-C12-C13 0°; C11-C12-C13-C14 179°; C12-C13-C14-C15 177° | 0.00
- 2: N4-C5-S6-N7 13°; C5-S6-N7-H27 -61°; N10-C11-C12-C13 18°; C11-C12-C13-C14 101°; C12-C13-C14-C15 -75° | 6.35
- 3: N4-C5-S6-N7 -123°; C5-S6-N7-H27 -104°; N10-C11-C12-C13 -17°; C11-C12-C13-C14 -63°; C12-C13-C14-C15 -91° | 12.13
- 4: N4-C5-S6-N7 44°; C5-S6-N7-H27 133°; N10-C11-C12-C13 67°; C11-C12-C13-C14 -174°; C12-C13-C14-C15 177° | 16.43
- 5: N4-C5-S6-N7 53°; C5-S6-N7-H27 130°; N10-C11-C12-C13 86°; C11-C12-C13-C14 -177°; C12-C13-C14-C15 -177° | 20.39